Bond lengths and angles, calculated (gas phase, atoms numbered as in the SMILES, hydrogens last)

**N#Cc1ccc(-n2ccc(=O)cc2)cc1**

bond: length (Å)
N1#C2: 1.158
C2-C3: 1.433
C3:C4: 1.395
C4:C5: 1.385
C5:C6: 1.394
C6-N7: 1.415
N7:C8: 1.377
C8:C9: 1.350
C9:C10: 1.459
C10=O11: 1.226
C10:C12: 1.459
C12:C13: 1.349
C6:C14: 1.394
C14:C15: 1.385
C15:C3: 1.395
C13:N7: 1.377

angle: value (degrees)
N1-C2-C3: 179.9
C2-C3-C4: 120.0
C2-C3-C15: 120.0
C4-C3-C15: 120.0
C3-C4-C5: 120.0
C4-C5-C6: 120.0
C5-C6-N7: 120.0
C5-C6-C14: 120.1
N7-C6-C14: 119.9
C6-N7-C8: 120.7
C6-N7-C13: 120.7
C8-N7-C13: 118.6
N7-C8-C9: 122.3
C8-C9-C10: 121.7

**O=C(/C=C\CCc1ccccc1)CBr**

bond: length (Å)
O1=C2: 1.213
C2-C3: 1.483
C3=C4: 1.339
C4-C5: 1.495
C5-C6: 1.541
C6-C7: 1.505
C7:C8: 1.396
C8:C9: 1.390
C9:C10: 1.392
C10:C11: 1.390
C11:C12: 1.392
C2-C13: 1.515
C13-Br14: 1.945
C12:C7: 1.394

angle: value (degrees)
O1-C2-C3: 124.3
O1-C2-C13: 119.6
C3-C2-C13: 116.1
C2-C3-C4: 124.0
C3-C4-C5: 126.7
C4-C5-C6: 110.5
C5-C6-C7: 112.2
C6-C7-C8: 120.4
C6-C7-C12: 121.2
C8-C7-C12: 118.4
C7-C8-C9: 120.9
C8-C9-C10: 120.1
C9-C10-C11: 119.5
C10-C11-C12: 120.1

**CC(=O)NCNC(=O)CF**

bond: length (Å)
C1-C2: 1.506
C2=O3: 1.219
C2-N4: 1.364
N4-C5: 1.441
C5-N6: 1.445
N6-C7: 1.347
C7=O8: 1.220
C7-C9: 1.512
C9-F10: 1.384

angle: value (degrees)
C1-C2-O3: 122.4
C1-C2-N4: 116.2
O3-C2-N4: 121.4
C2-N4-C5: 119.0
N4-C5-N6: 113.5
C5-N6-C7: 119.3
N6-C7-O8: 124.0
N6-C7-C9: 116.3
O8-C7-C9: 119.7
C7-C9-F10: 111.9

**CC(C)[C@@H]1CCCC[C@@H]1CN**

bond: length (Å)
C1-C2: 1.527
C2-C3: 1.528
C2-C4: 1.545
C4-C5: 1.531
C5-C6: 1.525
C6-C7: 1.525
C7-C8: 1.525
C8-C9: 1.532
C9-C10: 1.527
C10-N11: 1.465
C9-C4: 1.540

angle: value (degrees)
C1-C2-C3: 109.0
C1-C2-C4: 110.3
C3-C2-C4: 114.7
C2-C4-C5: 113.5
C2-C4-C9: 114.0
C5-C4-C9: 111.8
C4-C5-C6: 111.5
C5-C6-C7: 111.1
C6-C7-C8: 110.5
C7-C8-C9: 112.5
C8-C9-C10: 112.4
C8-C9-C4: 109.1
C10-C9-C4: 113.8
C9-C10-N11: 110.9

**Cc1ccc([C@@H](O)[C@@H](O)CS(C)(=O)=O)cc1**

bond: length (Å)
C1-C2: 1.502
C2:C3: 1.393
C3:C4: 1.392
C4:C5: 1.391
C5-C6: 1.503
C6-O7: 1.411
C6-C8: 1.532
C8-O9: 1.411
C8-C10: 1.526
C10-S11: 1.771
S11-C12: 1.766
S11=O13: 1.444
S11=O14: 1.431
C5:C15: 1.394
C15:C16: 1.389
C16:C2: 1.395

angle: value (degrees)
C1-C2-C3: 121.0
C1-C2-C16: 120.9
C3-C2-C16: 118.1
C2-C3-C4: 121.3
C3-C4-C5: 120.2
C4-C5-C6: 121.7
C4-C5-C15: 118.8
C6-C5-C15: 119.4
C5-C6-O7: 110.0
C5-C6-C8: 111.8
O7-C6-C8: 109.6
C6-C8-O9: 105.3
C6-C8-C10: 111.1
O9-C8-C10: 111.6